Calculated effects of one substituent (gas phase, 298.15 K, machine-learned potential, ±0.5 kcal/mol)

**Cleavage of the disulfide with hydrogen with [H][H]**

substituent      molecule             product                 reaction enthalpy (kcal/mol)
acetyl           CC(=O)CSSCCCl        CC(=O)CS + SCCCl        -4.6
H                CSSCCCl              CS + SCCCl              -4.3
2-oxopropyl      CC(=O)CCSSCCCl       CC(=O)CCS + SCCCl       -3.8
bromo            ClCCSSCBr            SCBr + SCCCl            -3.7
4-fluorophenyl   Fc1ccc(CSSCCCl)cc1   Fc1ccc(CS)cc1 + SCCCl   -1.9
4-methoxyphenyl  COc1ccc(CSSCCCl)cc1  COc1ccc(CS)cc1 + SCCCl  -1.3

**Deprotonation enthalpy**

substituent    molecule                  product                       deprotonation enthalpy (kcal/mol)
nitro          O=CCNC(=O)NC[N+](=O)[O-]  O=C[CH-]NC(=O)NC[N+](=O)[O-]  336.6
bromo          O=CCNC(=O)NCBr            O=C[CH-]NC(=O)NCBr            338.1
hydroxymethyl  O=CCNC(=O)NCCO            O=C[CH-]NC(=O)NCCO            340.2
fluoro         O=CCNC(=O)NCF             O=C[CH-]NC(=O)NCF             341.2
mercapto       O=CCNC(=O)NCS             O=C[CH-]NC(=O)NCS             342.2
benzyl         O=CCNC(=O)NCCc1ccccc1     O=C[CH-]NC(=O)NCCc1ccccc1     343.5
phenyl         O=CCNC(=O)NCc1ccccc1      O=C[CH-]NC(=O)NCc1ccccc1      343.8
tert-butyl     CC(C)(C)CNC(=O)NCC=O      CC(C)(C)CNC(=O)N[CH-]C=O      344.2
methyl         CCNC(=O)NCC=O             CCNC(=O)N[CH-]C=O             345.8
cyano          N#CCNC(=O)NCC=O           N#CCNC(=O)N[CH-]C=O           346.7
acetyl         CC(=O)CNC(=O)NCC=O        CC(=O)CNC(=O)N[CH-]C=O        350.4
acetoxy        CC(=O)OCNC(=O)NCC=O       CC(=O)OCNC(=O)N[CH-]C=O       350.5

substituent      molecule              product                   deprotonation enthalpy (kcal/mol)
nitro            CC(C)CNC[N+](=O)[O-]  CC(C)CN[CH-][N+](=O)[O-]  355.0
formyl           CC(C)CNCC=O           CC(C)CN[CH-]C=O           360.6
acetyl           CC(=O)CNCC(C)C        CC(=O)[CH-]NCC(C)C        362.5
carboxy          CC(C)CNCC(=O)O        CC(C)CN[CH-]C(=O)O        366.9
methylsulfonyl   CC(C)CNCS(C)(=O)=O    CC(C)CN[CH-]S(C)(=O)=O    368.7
methoxycarbonyl  COC(=O)CNCC(C)C       COC(=O)[CH-]NCC(C)C       369.3
cyano            CC(C)CNCC#N           CC(C)CN[CH-]C#N           372.7
carbamoyl        CC(C)CNCC(N)=O        CC(C)CN[CH-]C(N)=O        376.7